# Isomers of C4H10NOP (computed, gas phase, 298.15 K, ±1.4 kJ/mol)

| isomer | ΔH relative to the lowest isomer listed (kJ/mol) |
| --- | --- |
| CP(C)CC(N)=O | 0.0 |
| CP(C)C(=N)CO | 116.9 |
| CP(C)[C@H]1O[C@@H]1N | 172.0 |
| C/C(=N\O)P(C)C | 208.0 |
| CP(C)C/C=N\O | 216.3 |
| CP(C)[C@H]1C[N@]1O | 318.8 |